Reaction thermochemistry, computed (gas phase, 298.15 K, ±0.4 to 1.2 kcal/mol)

reaction: heat of reaction (kcal/mol); ΔG (kcal/mol)
ClCC=CBr + chlorine, ClCl -> ClC(Cl)C=CBr + hydrogen chloride, Cl: -26.0; -25.3
ClCC=CBr + methane, C -> CC=CBr + chloromethane, CCl: 2.0; 0.6
CC(C)(C)c1ccc(C2CC2)cn1 + hydrogen, [H][H] -> CC(C)c1ccc(C(C)(C)C)nc1: -36.3; -28.5
CC(C)(C)c1ccc(C2CC2)cn1 + nitric acid, O[N+](=O)[O-] -> CC(C)(C)c1ncc(C2CC2)cc1[N+](=O)[O-] + water, O: -22.9; -21.4
C=CC=CC(=O)CC(C)=O + methane, C -> C=CC=CC(C)=O + acetone, CC(C)=O: 1.8; -1.1
C=CC=CC(=O)CC(C)=O + hydrogen chloride, Cl -> CC(=O)CC(=O)C=CC(C)Cl: -12.1; -1.5
CC(C)(C)c1cccc(C(=O)O)c1 + methane, C -> Cc1cccc(C(C)(C)C)c1 + formic acid, O=CO: 10.6; 7.7
CC(C)(C)c1cccc(C(=O)O)c1 + methanol, CO -> COC(=O)c1cccc(C(C)(C)C)c1 + water, O: -4.9; -3.6
N#Cc1ccc(CC(=O)NCC(N)=O)cc1 + water, O -> NC(=O)CNC(=O)Cc1ccc(C(N)=O)cc1: -17.6; -7.1
N#Cc1ccc(CC(=O)NCC(N)=O)cc1 + water, O -> ammonia, N + N#Cc1ccc(CC(=O)NCC(=O)O)cc1: 1.9; 1.5
C#Cc1ccc(-c2ccc(C#N)cc2)[nH]1 + methane, C -> acetylene, C#C + Cc1ccc(-c2ccc(C#N)cc2)[nH]1: 7.8; 7.3
C#Cc1ccc(-c2ccc(C#N)cc2)[nH]1 + nitric acid, O[N+](=O)[O-] -> C#Cc1[nH]c(-c2ccc(C#N)cc2)cc1[N+](=O)[O-] + water, O: -27.0; -25.5
C=Cc1snnc1OC=CCC(=O)C12OCCCCC1CCCS2 + hydrogen cyanide, C#N -> C=Cc1snnc1OC=CCC(O)(C#N)C12OCCCCC1CCCS2: -4.5; 7.9
C=Cc1snnc1OC=CCC(=O)C12OCCCCC1CCCS2 + methanol, CO -> C=Cc1snnc1OC=CCC(O)(OC)C12OCCCCC1CCCS2: 3.6; 17.1
CC(=O)Nc1cc(N)cc(C2CC2)c1 + hydrogen, [H][H] -> CCCc1cc(N)cc(NC(C)=O)c1: -35.8; -28.0
CC(=O)Nc1cc(N)cc(C2CC2)c1 + water, O -> acetic acid, CC(=O)O + Nc1cc(N)cc(C2CC2)c1: 1.9; 0.5
Oc1ccccc1C1CC1 + chlorine, ClCl -> Oc1ccccc1C1(Cl)CC1 + hydrogen chloride, Cl: -29.0; -28.5
Oc1ccccc1C1CC1 + nitric acid, O[N+](=O)[O-] -> O=[N+]([O-])c1cccc(O)c1C1CC1 + water, O: -28.1; -26.4
CC(=O)ON=CC=CCc1ccccc1 + nitric acid, O[N+](=O)[O-] -> CC(=O)ON=CC=CCc1ccc([N+](=O)[O-])cc1 + water, O: -29.9; -29.1
CC(=O)ON=CC=CCc1ccccc1 + hydrogen, [H][H] -> CC(=O)ONCC=CCc1ccccc1: -17.5; -8.2
NNC1CCNCC1 + chlorine, ClCl -> NNC1CCNCC1Cl + hydrogen chloride, Cl: -31.0; -30.5
NNC1CCNCC1 + chlorine, ClCl -> NNC1(Cl)CCNCC1 + hydrogen chloride, Cl: -37.1; -36.1
Clc1cc2cccc(Cc3ccccc3)c2[nH]1 + chlorine, ClCl -> Clc1cc2cccc(C(Cl)c3ccccc3)c2[nH]1 + hydrogen chloride, Cl: -27.2; -26.5
Clc1cc2cccc(Cc3ccccc3)c2[nH]1 + nitric acid, O[N+](=O)[O-] -> O=[N+]([O-])c1cccc(Cc2cccc3cc(Cl)[nH]c23)c1 + water, O: -30.1; -28.3